Electron affinities of radicals, calculated (gas phase, 298.15 K, from a machine-learned potential, ±3 kJ/mol)

radical	anion	electron affinity (kJ/mol)
CSc1cccc(C(=O)[N]CN(C)C)c1	CSc1cccc(C(=O)[N-]CN(C)C)c1	298
CSc1cccc(C(=O)[N]COC(C)=O)c1	CSc1cccc(C(=O)[N-]COC(C)=O)c1	321
[CH2]C(=O)OCNC(=O)c1cccc(SC)c1	[CH2-]C(=O)OCNC(=O)c1cccc(SC)c1	223